Computed reaction thermochemistry (gas phase, 298.15 K, ±0.6 kcal/mol)

| reaction | type | ΔH (kcal/mol) | Gibbs energy of reaction (kcal/mol) |
| --- | --- | --- | --- |
| N#Cc1ccc(N)cc1 + chlorine (ClCl) -> N#Cc1ccc(N)cc1Cl + hydrogen chloride (Cl) | chlorination of the aromatic ring | -27.5 | -27.0 |
| N#Cc1ccc(N)cc1 + nitric acid (O[N+](=O)[O-]) -> N#Cc1ccc(N)c([N+](=O)[O-])c1 + water (O) | nitration of the aromatic ring with nitric acid | -30.0 | -28.9 |
| N#Cc1ccc(N)cc1 + methane (C) -> hydrogen cyanide (C#N) + Cc1ccc(N)cc1 | exchange of groups with methane | 11.2 | 10.0 |
| N#Cc1ccc(N)cc1 + water (O) -> NC(=O)c1ccc(N)cc1 | addition of water to the C≡N bond | -16.9 | -5.6 |
| O=C(S)C=CC(O)F + methane (C) -> C=CC(=O)S + CC(O)F | exchange of groups with methane | 1.0 | -0.9 |
| O=C(S)C=CC(O)F + hydrogen chloride (Cl) -> O=C(S)C(Cl)CC(O)F | addition of hydrogen chloride to the C=C bond | -13.3 | -2.4 |
| O=C(S)C=CC(O)F + water (O) -> O=C(S)CC(O)C(O)F | addition of water to the C=C bond | -14.0 | -2.2 |
| O=C(S)C=CC(O)F + water (O) -> O=C(S)C(O)CC(O)F | addition of water to the C=C bond | -12.9 | -1.4 |
| C=CCN=C=O + hydrogen bromide (Br) -> CC(Br)CN=C=O | addition of hydrogen bromide to the C=C bond | -21.0 | -9.9 |
| C=CCN=C=O + water (O) -> O=C=NCCCO | addition of water to the C=C bond | -11.3 | 0.0 |
| C=CCN=C=O + hydrogen ([H][H]) -> CCCN=C=O | hydrogenation of the C=C bond | -32.2 | -23.5 |
| C=CCN=C=O + bromine (BrBr) -> O=C=NCC(Br)CBr | addition of bromine to the C=C bond | -30.3 | -18.7 |